Computed conformers (isolated molecules, atoms numbered as in the SMILES, hydrogens last, ±0.004 eV)

O/N=C/CB(O)O

| conformer | shape | relative energy (eV) |
| --- | --- | --- |
| 1 | H8-O1-N2-C3 -180°; N2-C3-C4-B5 0°; C3-C4-B5-O6 1°; C4-B5-O6-H12 0°; C4-B5-O7-H13 -180°; hydrogen bond O6-H···N2 1.93 Å | 0.000 |
| 2 | H8-O1-N2-C3 180°; N2-C3-C4-B5 0°; C3-C4-B5-O6 180°; C4-B5-O6-H12 0°; C4-B5-O7-H13 0°; hydrogen bond O7-H···N2 1.93 Å | 0.132 |
| 3 | H8-O1-N2-C3 -180°; N2-C3-C4-B5 123°; C3-C4-B5-O6 -163°; C4-B5-O6-H12 -178°; C4-B5-O7-H13 179° | 0.290 |

O/N=C\CB(O)O

| conformer | shape | relative energy (eV) |
| --- | --- | --- |
| 1 | H8-O1-N2-C3 176°; N2-C3-C4-B5 74°; C3-C4-B5-O6 -54°; C4-B5-O6-H12 0°; C4-B5-O7-H13 178°; hydrogen bond O6-H···O1 1.94 Å | 0.000 |
| 2 | H8-O1-N2-C3 -177°; N2-C3-C4-B5 -76°; C3-C4-B5-O6 -127°; C4-B5-O6-H12 1°; C4-B5-O7-H13 1°; hydrogen bond O7-H···O1 1.95 Å | 0.126 |
| 3 | H8-O1-N2-C3 177°; N2-C3-C4-B5 -59°; C3-C4-B5-O6 145°; C4-B5-O6-H12 178°; C4-B5-O7-H13 -180° | 0.274 |
| 4 | H8-O1-N2-C3 -179°; N2-C3-C4-B5 171°; C3-C4-B5-O6 -174°; C4-B5-O6-H12 -179°; C4-B5-O7-H13 180° | 0.310 |

C=Cc1c(C(=O)O)cnnc1C[C@@H]1CS[C@@H]1CCO

| conformer | shape | relative energy (eV) |
| --- | --- | --- |
| 1 | C1-C2-C3-C4 129°; C3-C4-C5-O6 2°; C4-C5-O7-H23 180°; N10-C11-C12-C13 22°; C11-C12-C13-C14 173° | 0.000 |
| 2 | C1-C2-C3-C4 -127°; C3-C4-C5-O6 -8°; C4-C5-O7-H23 179°; N10-C11-C12-C13 76°; C11-C12-C13-C14 -67° | 0.038 |
| 3 | C1-C2-C3-C4 -118°; C3-C4-C5-O6 -11°; C4-C5-O7-H23 179°; N10-C11-C12-C13 -2°; C11-C12-C13-C14 -177° | 0.041 |
| 4 | C1-C2-C3-C4 45°; C3-C4-C5-O6 -128°; C4-C5-O7-H23 179°; N10-C11-C12-C13 -99°; C11-C12-C13-C14 -173° | 0.045 |
| 5 | C1-C2-C3-C4 -117°; C3-C4-C5-O6 -13°; C4-C5-O7-H23 179°; N10-C11-C12-C13 -105°; C11-C12-C13-C14 -174° | 0.056 |

COCc1ccc(CO)s1

| conformer | shape | relative energy (eV) |
| --- | --- | --- |
| 1 | C1-O2-C3-C4 -65°; O2-C3-C4-C5 124°; C6-C7-C8-O9 120°; C7-C8-O9-H20 -50° | 0.000 |
| 2 | C1-O2-C3-C4 65°; O2-C3-C4-C5 -121°; C6-C7-C8-O9 121°; C7-C8-O9-H20 -51° | 0.004 |
| 3 | C1-O2-C3-C4 -66°; O2-C3-C4-C5 -59°; C6-C7-C8-O9 -86°; C7-C8-O9-H20 -50° | 0.062 |
| 4 | C1-O2-C3-C4 -180°; O2-C3-C4-C5 4°; C6-C7-C8-O9 -117°; C7-C8-O9-H20 51° | 0.063 |
| 5 | C1-O2-C3-C4 -66°; O2-C3-C4-C5 -63°; C6-C7-C8-O9 87°; C7-C8-O9-H20 52° | 0.064 |

CS(=O)(=O)CC(=O)/C=C/CC(N)=O

| conformer | shape | relative energy (eV) |
| --- | --- | --- |
| 1 | C1-S2-C5-C6 65°; S2-C5-C6-O7 -89°; C5-C6-C8-C9 -1°; C8-C9-C10-C11 112°; C9-C10-C11-N12 -6°; hydrogen bond N12-H···O4 2.09 Å | 0.000 |
| 2 | C1-S2-C5-C6 -67°; S2-C5-C6-O7 95°; C5-C6-C8-C9 154°; C8-C9-C10-C11 99°; C9-C10-C11-N12 -35°; hydrogen bond N12-H···O3 2.19 Å | 0.064 |
| 3 | C1-S2-C5-C6 65°; S2-C5-C6-O7 -86°; C5-C6-C8-C9 -7°; C8-C9-C10-C11 -130°; C9-C10-C11-N12 160° | 0.139 |

O/C(=C/C1CC1)CCCl

| conformer | shape | relative energy (eV) |
| --- | --- | --- |
| 1 | H10-O1-C2-C3 3°; C2-C3-C4-C5 -133°; O1-C2-C7-C8 64°; C2-C7-C8-Cl9 66° | 0.000 |
| 2 | H10-O1-C2-C3 1°; C2-C3-C4-C5 56°; O1-C2-C7-C8 64°; C2-C7-C8-Cl9 -180° | 0.007 |
| 3 | H10-O1-C2-C3 0°; C2-C3-C4-C5 -134°; O1-C2-C7-C8 74°; C2-C7-C8-Cl9 -178° | 0.017 |
| 4 | H10-O1-C2-C3 164°; C2-C3-C4-C5 60°; O1-C2-C7-C8 69°; C2-C7-C8-Cl9 -72° | 0.061 |
| 5 | H10-O1-C2-C3 158°; C2-C3-C4-C5 -133°; O1-C2-C7-C8 77°; C2-C7-C8-Cl9 -69° | 0.065 |